Geometry (calculated, isolated molecules, Å, at the energy minimum)

CO[C@H]1C[C@@H](CCc2cncnn2)[C@H](OC(F)(F)F)N1, C11H15F3N4O2

35
C11H15F3N4O2
C -2.2958 0.0223 0.2882
H 0.2022 -2.2015 0.4140
H -2.3483 2.5932 0.9615
N 4.5120 1.2589 -1.8707
C 4.0955 2.2621 -2.6316
N -1.6738 0.1678 1.5944
C -2.7621 2.3027 -0.0061
H -2.6109 3.1093 -0.7170
H 4.8476 2.9897 -2.9008
H -3.3726 -0.1507 0.3871
C -1.5524 -1.1426 -0.3551
F 0.5880 -3.0561 2.8476
C -0.2228 -1.1989 0.4089
O -2.1057 1.1642 -0.5220
H 0.5801 -0.6590 -2.1880
N 2.8539 2.4600 -3.0949
H -1.4455 -0.9834 -1.4243
F -0.3206 -1.8972 4.4068
H 0.0959 -0.5046 2.4840
N 3.6229 0.3320 -1.5097
H 0.3722 0.7950 -0.1358
H -2.2890 0.3303 2.3743
C 2.3655 0.4541 -1.9242
F -1.2590 -3.7203 3.7443
H -3.8357 2.1166 0.1029
C 0.8189 -0.1991 -0.0877
H 1.6477 -0.1544 0.6227
C 1.9847 1.5373 -2.7266
H -2.1089 -2.0637 -0.1915
C -0.6934 -0.8324 1.8100
C -0.5961 -2.6530 3.3329
H 1.8928 -1.5377 -1.3976
H 0.9613 1.6422 -3.0677
O -1.3336 -2.0084 2.4288
C 1.3853 -0.5748 -1.4571

Rotational constants (GHz): 0.503, 0.166, 0.135

CO[C@H]1C[C@H](CN)[C@H]2CNCCC[C@]12B(O)O, C11H23BN2O3

40
C11H23BN2O3
H 0.7643 3.6880 1.8272
N -1.5192 -2.1666 -0.6293
O 0.2051 1.7254 2.1784
H -0.1310 0.2451 -1.6170
H 2.0206 2.6621 2.5548
C -2.5971 -1.3282 -1.1547
C 1.8641 0.7567 0.6071
O 0.5420 -1.7930 1.7931
H -2.0574 -0.2115 2.6152
H 0.4367 -2.3338 2.5792
C -0.4905 0.1494 0.4891
C 1.7116 -0.1777 -0.6079
H 2.1889 -1.1363 -0.3892
O -1.4310 -0.9316 2.6807
C -1.8833 0.7281 0.1908
H 0.6241 3.1721 3.5232
H -0.1055 -1.9671 -2.2199
N 2.1454 -0.4532 -3.0090
H -2.1966 1.3512 1.0356
H 2.1766 0.1988 1.4892
H -1.7727 1.4139 -0.6571
H -2.3105 -0.8585 -2.1049
H -3.8665 0.2766 -0.4920
H 1.9164 1.3808 -2.0634
H 3.4290 0.5853 -1.6351
H -3.4643 -1.9567 -1.3616
H -1.7127 -3.1397 -0.8135
H 0.5089 -2.5200 -0.6523
C -0.1907 -1.8372 -1.1343
H -3.2967 -0.8049 0.7709
C 0.1877 -0.3965 -0.7870
H 2.5867 -1.3519 -2.8563
C 0.9479 2.8695 2.5313
H 2.5769 -0.0571 -3.8331
B -0.4977 -0.9089 1.6813
C -2.9923 -0.2718 -0.1316
C 0.4572 1.2991 0.8529
H 2.5942 1.5472 0.4259
H 0.2634 2.1446 0.1721
C 2.3677 0.4082 -1.8487

Rotational constants (GHz): 0.510, 0.498, 0.335

CO[C@H]1C[C@H](CN)[C@@H]2CNCCC[C@@]21B(O)O, C11H23BN2O3

40
C11H23BN2O3
C -1.5060 -1.1831 -0.5064
H 0.6134 -1.8429 -2.2105
H 3.0813 -0.5576 -0.0728
H -1.7785 -2.2008 -0.2399
H -0.7139 3.0821 2.6800
C 2.0567 -0.2801 -0.3224
H -3.8012 1.1368 -1.2557
H -1.8825 2.4915 -2.0633
H -1.2786 -1.1977 -1.5771
H 1.9242 1.7927 0.4293
H 0.7158 -4.0776 -0.3261
C -2.7908 0.7298 -1.3087
C -1.7927 1.8718 -1.1682
H 2.8795 2.0046 2.5378
H -0.0352 0.8163 -1.8413
N 0.2948 -3.5745 -1.0974
C -0.0068 0.7634 0.3459
C -0.3297 1.4533 -1.0007
B -0.7498 1.5410 1.5236
H 0.3340 -4.1917 -1.8977
H 2.0512 0.0693 -1.3584
H -3.4988 -0.8606 -0.2852
H 0.2808 2.3572 -1.0707
C 1.0675 -1.4410 -0.1362
C 1.5024 0.7969 0.5927
H -2.0844 2.5025 -0.3262
C 2.9158 0.9135 2.4743
H 1.4187 -2.0438 0.7049
H -0.4689 -1.0856 1.3356
H -2.6711 0.2737 -2.3011
H 3.7792 0.6221 1.8675
O -1.9744 1.1890 1.9890
H -2.3707 0.5322 1.3776
C -0.2820 -0.7715 0.3077
H 2.1037 -2.5524 -1.6216
C 1.0585 -2.3528 -1.3535
H 3.0336 0.4993 3.4722
O 1.7139 0.4052 1.9481
N -2.6595 -0.2978 -0.2687
O -0.1497 2.6671 2.0236

Rotational constants (GHz): 0.529, 0.502, 0.316

CO[C@H]1C[C@@H](CN)[C@H]2CNCCC[C@]12B(O)O, C11H23BN2O3

40
C11H23BN2O3
H -0.6650 2.7765 -1.1844
C -0.6144 -2.5477 1.9593
C -1.1855 -1.8324 -0.3557
H -1.5561 -2.0504 2.2085
H 2.6020 -1.8013 -1.2564
C 0.5318 -0.2517 2.0569
N -2.1911 -0.7147 -3.0397
H -0.3371 0.2101 2.5422
H 0.6452 1.7048 -1.6773
O 1.7356 -1.6418 -0.8721
H -0.8461 0.9275 -3.3150
C 0.2758 1.6010 0.4195
C -1.2017 0.6396 -1.2312
H -1.6676 -0.0697 0.7362
H 1.4136 0.2539 2.4589
H -2.2268 1.0121 -1.1586
H -0.8258 -2.0710 -1.3514
C 0.4243 0.0758 0.5541
O 1.4753 2.2877 0.7535
H 2.2478 4.1055 1.1820
C 1.3095 3.6884 0.8286
H 0.5139 3.9413 1.5343
H -2.2661 -1.9847 -0.3865
O 2.8879 0.2727 -0.2366
H 0.3611 -2.9765 0.2403
H -0.5011 1.9274 1.1265
C -0.9427 -0.3460 -0.0402
H -0.6173 -3.5001 2.4949
H 1.4885 -2.1908 2.0892
H -0.1449 -0.5519 -2.6809
H 1.0699 4.1167 -0.1464
B 1.7288 -0.4369 -0.2197
H 0.6139 -1.7751 3.5473
H -2.9956 -0.1141 -3.1646
C -1.0334 0.0821 -2.6409
C 0.5702 -1.7203 2.4560
H -2.0239 -1.1653 -3.9292
H 2.7528 1.1403 0.1704
C -0.2131 1.8017 -1.0044
N -0.5927 -2.8225 0.5326

Rotational constants (GHz): 0.540, 0.460, 0.335

CO[C@H]1C[C@@H](CN)CC[C@@](CO)(OC)C1, C11H23NO3

38
C11H23NO3
H 2.9015 -2.2976 0.5336
C 3.4275 -1.5698 -0.0900
H -0.2339 -1.4923 -0.9133
H 4.2018 -2.0806 -0.6551
C -0.0378 1.7419 -0.8623
H -2.0003 1.9083 -0.0391
O 0.7041 -2.5161 2.6582
C 0.3950 -1.3323 -0.0367
C -0.9943 0.4696 1.1573
N -1.2475 3.7989 -1.5363
H -0.0932 -3.0350 2.5137
C -1.2681 1.1158 -0.2043
H 1.8286 0.2115 0.4937
H -2.2255 -2.0012 -0.6437
C 0.9710 0.7309 -1.4020
H 0.5397 0.1980 -2.2559
H 3.8919 -0.8250 0.5643
C -0.4609 -0.9664 1.1718
H -0.2779 1.1045 1.6879
O -1.5210 -1.9281 1.3176
O 2.5722 -0.9482 -1.0246
H -1.8989 0.4737 1.7683
H 0.4552 2.3665 -0.1096
H -0.2951 -0.8168 3.2977
H 1.2405 -0.5828 2.4467
H -1.7266 0.4050 -0.8972
H 1.8431 1.2713 -1.7751
H 0.4587 3.0725 -2.4597
C -0.4463 2.6680 -2.0048
H -0.9501 2.0716 -2.7771
C 1.4666 -0.3037 -0.4078
H -3.1348 -0.9411 0.4552
H -1.2511 4.5331 -2.2301
C 0.3239 -1.1714 2.4668
H -3.2404 -2.7002 0.6261
H 0.8705 -2.2856 0.1890
H -2.2126 3.5295 -1.4062
C -2.5752 -1.8763 0.3832

Rotational constants (GHz): 0.710, 0.436, 0.313

CO[C@H]1C[C@@H](CO)[C@]2(OC)[C@@H](/C=N\O)[C@H]3[C@@H](C[C@]3(N)[N+](=O)[O-])[C@@H]2N1, C14H24N4O6

48
C14H24N4O6
O -3.5082 3.5383 -1.9539
O -4.1406 1.7360 -0.9353
C -0.7082 -0.4770 -2.6798
N -3.3093 2.5816 -1.2235
C 2.2338 -2.0164 3.8500
N -0.9987 3.4127 -1.0447
C -1.3703 0.9900 -0.6889
H 2.1507 -0.5137 -2.2684
H 1.9681 -2.6491 -1.2335
C 0.3050 -0.6618 -0.2757
H -0.4282 -1.5119 -2.8253
H -0.8867 3.3555 -2.0487
O 0.2193 -2.0520 -0.5644
H 1.9066 0.7249 -0.1209
C 2.6209 -0.8509 -1.3372
O -1.6725 1.3780 -3.4120
H -1.4220 -0.7885 1.0625
C 1.6390 -0.2683 2.3379
C -1.9268 2.2149 0.9451
H 2.2615 -1.9828 1.2086
H -1.7025 3.0910 1.5479
H -1.2772 -2.8415 0.6379
C -1.0447 -2.6763 -0.4140
N -1.3738 0.0211 -3.6488
H 3.6103 -0.3966 -1.2910
O 2.1284 -0.6220 3.6075
H -1.8459 -2.0975 -0.8789
H -2.2497 0.3505 -0.5839
H 1.7820 0.8203 2.3063
H 3.0817 -2.4495 3.3170
H -0.2466 -0.2847 3.0622
H 2.3967 -2.1252 4.9181
H -1.3257 4.3414 -0.8175
C -0.2887 0.2566 -1.4479
C 1.8092 -0.3660 -0.1337
C -1.9032 2.4241 -0.6054
C 2.3732 -0.9009 1.1748
H 3.4367 -0.6653 1.2419
H -0.9710 -3.6365 -0.9173
H 0.1334 1.7699 0.5979
H 0.4857 0.9731 -1.7357
C -0.7857 1.1894 0.6934
N 0.2383 -0.6471 2.2503
C -0.4687 -0.2571 1.0471
H -2.2166 1.6035 -4.1709
H -2.8633 1.7526 1.2473
O 2.8330 -2.2473 -1.3612
H 1.3212 -2.5394 3.5648

Rotational constants (GHz): 0.401, 0.174, 0.145